Geometry (calculated, isolated molecules, Å, at the energy minimum):

22
C7H12O2S
H -3.2705 -0.1061 -0.0620
C 1.7531 1.6521 0.6184
H 3.4924 1.0945 1.6530
C 2.5534 0.7708 1.2276
H -3.0468 0.3708 2.3215
H -1.2463 0.2232 -1.4354
H 1.0419 -1.6962 -1.8429
H 1.4995 -0.7760 1.0120
C 0.0920 -2.0739 -2.2119
H 0.2176 -3.1038 -2.5361
C -2.1752 0.1981 1.7080
O 0.1144 0.0027 0.0784
H -0.2534 -1.4760 -3.0527
O 2.3550 -0.5548 1.4060
S -1.1331 -2.0882 -0.8908
C 0.4331 1.3887 -0.0274
H -1.2042 0.2369 2.1817
H -0.3547 1.9846 0.4444
C -1.1309 -0.3314 -0.4962
H 2.0969 2.6762 0.5851
C -2.2963 -0.0575 0.4079
H 0.4621 1.6652 -1.0887
SMILES: C=C[C@@H](OC/C=C\O)SC